Computed conformers of CC#CC/N=C(\COc1ccccc1)OC (isolated molecules, atoms numbered as in the SMILES, hydrogens last, ±0.1 kcal/mol):

conformer: shape, energy above the lowest (kcal/mol)
1: C3-C4-N5-C6 -59°; N5-C6-C7-O8 -42°; C6-C7-O8-C9 -67°; C7-O8-C9-C10 177°; N5-C6-O15-C16 -2°, 0.00
2: C3-C4-N5-C6 -59°; N5-C6-C7-O8 -42°; C6-C7-O8-C9 -68°; C7-O8-C9-C10 -2°; N5-C6-O15-C16 -2°, 0.01
3: C3-C4-N5-C6 -76°; N5-C6-C7-O8 161°; C6-C7-O8-C9 -71°; C7-O8-C9-C10 179°; N5-C6-O15-C16 -3°, 0.13
4: C3-C4-N5-C6 -152°; N5-C6-C7-O8 -44°; C6-C7-O8-C9 -65°; C7-O8-C9-C10 176°; N5-C6-O15-C16 -1°, 0.65
5: C3-C4-N5-C6 -80°; N5-C6-C7-O8 -74°; C6-C7-O8-C9 179°; C7-O8-C9-C10 1°; N5-C6-O15-C16 1°, 0.98